# Computed isomers (isolated molecules, 298.15 K, from a machine-learned potential, ±0.4 kcal/mol)

## C13H15NO4

isomer: relative enthalpy (kcal/mol)
- C=C[C@H](OC/C=C/[N+](=O)[O-])c1ccc(OC)cc1: 0.0
- C=C[C@H](OC/C=C\[N+](=O)[O-])c1ccc(OC)cc1: 0.9

## C7H12N2O2

- C[C@H]1CCN(C(N)=O)C(=O)C1: 0.0
- CCC[C@](N)(C#N)CC(=O)O: 24.2
- N#CCC[C@H](CN)CC(=O)O: 25.9
- CC[C@H](CC#N)C(=O)NCO: 28.1
- CC(=O)CC/N=C\NC(C)=O: 29.7
- CCOc1ncc(CCO)[nH]1: 40.9
- COC[C@H](C#N)CNC(C)=O: 41.0
- C=CN1CCO[C@H](C(N)=O)C1: 46.7
- CC(=O)NN1CC[C@H](C=O)C1: 57.3
- C#CCNC(=O)[C@H](N)CCO: 70.0
- C#CCN[C@H](C(=O)O)N(C)C: 80.9
- C#C[C@H](N)C(=O)NCCOC: 81.8